Acidities of C#CCC(N)(O)S(C)=O, computed (gas phase, 298.15 K, ±0.02 eV)

| ion formed | atom | deprotonation enthalpy (eV) |
| --- | --- | --- |
| C#CCC(N)(O)S([CH2-])=O | C | 15.789 |
| [C-]#CCC(N)(O)S(C)=O | C | 15.820 |